Bond dissociation enthalpy by substituent, computed (isolated molecules, 298.15 K, ±2 kJ/mol):

substituent: molecule | product | bond dissociation enthalpy (kJ/mol)
- methoxycarbonyl: COC(=O)CC(=O)N(C)CC#N | COC(=O)CC(=O)N(C)[CH]C#N + [H] | 355.3
- fluoro: CN(CC#N)C(=O)CF | CN([CH]C#N)C(=O)CF + [H] | 354.8
- acetoxy: CC(=O)OCC(=O)N(C)CC#N | CC(=O)OCC(=O)N(C)[CH]C#N + [H] | 354.5
- 4-cyanophenyl: CN(CC#N)C(=O)Cc1ccc(C#N)cc1 | CN([CH]C#N)C(=O)Cc1ccc(C#N)cc1 + [H] | 355.6
- acetamido: CC(=O)NCC(=O)N(C)CC#N | CC(=O)NCC(=O)N(C)[CH]C#N + [H] | 360.2
- cyclopropyl: CN(CC#N)C(=O)CC1CC1 | CN([CH]C#N)C(=O)CC1CC1 + [H] | 353.1
- oxiranyl: CN(CC#N)C(=O)CC1CO1 | CN([CH]C#N)C(=O)CC1CO1 + [H] | 353.1
- methyl: CCC(=O)N(C)CC#N | CCC(=O)N(C)[CH]C#N + [H] | 356.5
- hydroxymethyl: CN(CC#N)C(=O)CCO | CN([CH]C#N)C(=O)CCO + [H] | 353.0
- benzyl: CN(CC#N)C(=O)CCc1ccccc1 | CN([CH]C#N)C(=O)CCc1ccccc1 + [H] | 350.9
- carboxy: CN(CC#N)C(=O)CC(=O)O | CN([CH]C#N)C(=O)CC(=O)O + [H] | 357.0
- cyano: CN(CC#N)C(=O)CC#N | CN([CH]C#N)C(=O)CC#N + [H] | 356.9
- ethyl: CCCC(=O)N(C)CC#N | CCCC(=O)N(C)[CH]C#N + [H] | 352.3
- ethynyl: C#CCC(=O)N(C)CC#N | C#CCC(=O)N(C)[CH]C#N + [H] | 353.7
- tert-butyl: CN(CC#N)C(=O)CC(C)(C)C | CN([CH]C#N)C(=O)CC(C)(C)C + [H] | 350.7
- bromo: CN(CC#N)C(=O)CBr | CN([CH]C#N)C(=O)CBr + [H] | 354.5
- amino: CN(CC#N)C(=O)CN | CN([CH]C#N)C(=O)CN + [H] | 358.6
- phenyl: CN(CC#N)C(=O)Cc1ccccc1 | CN([CH]C#N)C(=O)Cc1ccccc1 + [H] | 353.7
- formyl: CN(CC#N)C(=O)CC=O | CN([CH]C#N)C(=O)CC=O + [H] | 355.2
- H: CC(=O)N(C)CC#N | CC(=O)N(C)[CH]C#N + [H] | 352.7

- trifluoromethyl: CCC(=O)c1cccc(C(F)(F)F)c1 | CCC(=O)c1cc[c]c(C(F)(F)F)c1 + [H] | 478.4
- bromo: CCC(=O)c1cccc(Br)c1 | CCC(=O)c1cc[c]c(Br)c1 + [H] | 477.7
- mercapto: CCC(=O)c1cccc(S)c1 | CCC(=O)c1cc[c]c(S)c1 + [H] | 473.8
- tert-butyl: CCC(=O)c1cccc(C(C)(C)C)c1 | CCC(=O)c1cc[c]c(C(C)(C)C)c1 + [H] | 466.3
- amino: CCC(=O)c1cccc(N)c1 | CCC(=O)c1cc[c]c(N)c1 + [H] | 474.0
- methoxycarbonyl: CCC(=O)c1cccc(C(=O)OC)c1 | CCC(=O)c1cc[c]c(C(=O)OC)c1 + [H] | 476.5
- cyano: CCC(=O)c1cccc(C#N)c1 | CCC(=O)c1cc[c]c(C#N)c1 + [H] | 479.9
- carboxy: CCC(=O)c1cccc(C(=O)O)c1 | CCC(=O)c1cc[c]c(C(=O)O)c1 + [H] | 477.1
- methylthio: CCC(=O)c1cccc(SC)c1 | CCC(=O)c1cc[c]c(SC)c1 + [H] | 472.1
- H: CCC(=O)c1ccccc1 | CCC(=O)c1cc[c]cc1 + [H] | 472.0
- fluoro: CCC(=O)c1cccc(F)c1 | CCC(=O)c1cc[c]c(F)c1 + [H] | 482.8
- methylsulfonyl: CCC(=O)c1cccc(S(C)(=O)=O)c1 | CCC(=O)c1cc[c]c(S(C)(=O)=O)c1 + [H] | 479.0
- methyl: CCC(=O)c1cccc(C)c1 | CCC(=O)c1cc[c]c(C)c1 + [H] | 471.3
- nitro: CCC(=O)c1cccc([N+](=O)[O-])c1 | CCC(=O)c1cc[c]c([N+](=O)[O-])c1 + [H] | 484.3
- formyl: CCC(=O)c1cccc(C=O)c1 | CCC(=O)c1cc[c]c(C=O)c1 + [H] | 475.0
- carbamoyl: CCC(=O)c1cccc(C(N)=O)c1 | CCC(=O)c1cc[c]c(C(N)=O)c1 + [H] | 464.9
- hydroxymethyl: CCC(=O)c1cccc(CO)c1 | CCC(=O)c1cc[c]c(CO)c1 + [H] | 471.8
- ethyl: CCC(=O)c1cccc(CC)c1 | CCC(=O)c1cc[c]c(CC)c1 + [H] | 471.4
- phenyl: CCC(=O)c1cccc(-c2ccccc2)c1 | CCC(=O)c1cc[c]c(-c2ccccc2)c1 + [H] | 471.1
- methoxy: CCC(=O)c1cccc(OC)c1 | CCC(=O)c1cc[c]c(OC)c1 + [H] | 474.8

- methoxy: COc1cc(C(N)=O)n[nH]1 | COC1=CC(C(N)=O)=N[N]1 + [H] | 401.7
- methylthio: CSc1cc(C(N)=O)n[nH]1 | CSC1=CC(C(N)=O)=N[N]1 + [H] | 404.3
- cyano: N#Cc1cc(C(N)=O)n[nH]1 | N#CC1=CC(C(N)=O)=N[N]1 + [H] | 454.5
- aminomethyl: NCc1cc(C(N)=O)n[nH]1 | NCC1=CC(C(N)=O)=N[N]1 + [H] | 448.5
- H: NC(=O)c1cc[nH]n1 | NC(=O)C1=N[N]C=C1 + [H] | 456.2
- formyl: NC(=O)c1cc(C=O)[nH]n1 | NC(=O)C1=N[N]C(C=O)=C1 + [H] | 467.3
- vinyl: C=Cc1cc(C(N)=O)n[nH]1 | C=CC1=CC(C(N)=O)=N[N]1 + [H] | 420.5
- tert-butyl: CC(C)(C)c1cc(C(N)=O)n[nH]1 | CC(C)(C)C1=CC(C(N)=O)=N[N]1 + [H] | 438.8
- mercapto: NC(=O)c1cc(S)[nH]n1 | NC(=O)C1=N[N]C(S)=C1 + [H] | 411.8
- trifluoromethyl: NC(=O)c1cc(C(F)(F)F)[nH]n1 | NC(=O)C1=N[N]C(C(F)(F)F)=C1 + [H] | 465.7
- isopropyl: CC(C)c1cc(C(N)=O)n[nH]1 | CC(C)C1=CC(C(N)=O)=N[N]1 + [H] | 438.5
- acetamido: CC(=O)Nc1cc(C(N)=O)n[nH]1 | CC(=O)NC1=CC(C(N)=O)=N[N]1 + [H] | 413.6
- benzyl: NC(=O)c1cc(Cc2ccccc2)[nH]n1 | NC(=O)C1=N[N]C(Cc2ccccc2)=C1 + [H] | 445.1
- dimethylamino: CN(C)c1cc(C(N)=O)n[nH]1 | CN(C)C1=CC(C(N)=O)=N[N]1 + [H] | 359.8
- ethynyl: C#Cc1cc(C(N)=O)n[nH]1 | C#CC1=CC(C(N)=O)=N[N]1 + [H] | 439.3
- methoxycarbonyl: COC(=O)c1cc(C(N)=O)n[nH]1 | COC(=O)C1=CC(C(N)=O)=N[N]1 + [H] | 473.0
- ethyl: CCc1cc(C(N)=O)n[nH]1 | CCC1=CC(C(N)=O)=N[N]1 + [H] | 440.3
- amino: NC(=O)c1cc(N)[nH]n1 | NC(=O)C1=N[N]C(N)=C1 + [H] | 377.3
- acetyl: CC(=O)c1cc(C(N)=O)n[nH]1 | CC(=O)C1=CC(C(N)=O)=N[N]1 + [H] | 469.6
- hydroxymethyl: NC(=O)c1cc(CO)[nH]n1 | NC(=O)C1=N[N]C(CO)=C1 + [H] | 448.6